Proton affinities, calculated (isolated molecules, 298.15 K, machine-learned potential, ±0.5 kcal/mol)

N#CC1CC(=O)N(Br)C1

{"ion_formed": "N#CC1CC(=[OH+])N(Br)C1", "atom": "O", "proton_affinity_kcal_per_mol": 200.5}
{"ion_formed": "[NH+]#CC1CC(=O)N(Br)C1", "atom": "N", "proton_affinity_kcal_per_mol": 183.4}

CN(C)C(=O)CO

{"ion_formed": "CN(C)C(=[OH+])CO", "atom": "O", "proton_affinity_kcal_per_mol": 217.6}

CC(=O)CC(O)C(=O)O

{"ion_formed": "CC(=[OH+])CC(O)C(=O)O", "atom": "O", "proton_affinity_kcal_per_mol": 205.2}
{"ion_formed": "CC(=O)CC(O)C(O)=[OH+]", "atom": "O", "proton_affinity_kcal_per_mol": 205.0}